**Conformers, computed (isolated molecules, atoms numbered as in the SMILES, hydrogens last, ±0.4 kJ/mol)**

**CC(=O)ONC(=S)NCc1ccccc1**

conformer,shape,energy above the lowest (kJ/mol)
1,C1-C2-O4-N5 176°; C2-O4-N5-C6 -97°; O4-N5-C6-S7 158°; N5-C6-N8-C9 177°; C6-N8-C9-C10 -106°,0.00
2,C1-C2-O4-N5 -177°; C2-O4-N5-C6 107°; O4-N5-C6-S7 -159°; N5-C6-N8-C9 -179°; C6-N8-C9-C10 105°,0.14
3,C1-C2-O4-N5 179°; C2-O4-N5-C6 -116°; O4-N5-C6-S7 161°; N5-C6-N8-C9 -172°; C6-N8-C9-C10 104°,1.11
4,C1-C2-O4-N5 179°; C2-O4-N5-C6 116°; O4-N5-C6-S7 -161°; N5-C6-N8-C9 175°; C6-N8-C9-C10 178°; hydrogen bond N5-H···O3 2.06 Å,1.45
5,C1-C2-O4-N5 -178°; C2-O4-N5-C6 -115°; O4-N5-C6-S7 160°; N5-C6-N8-C9 -176°; C6-N8-C9-C10 -149°,1.54

**N[C@H]1CC[C@@H](CO)CC1**

conformer,shape,energy above the lowest (kJ/mol)
1,H10-N1-C2-C3 60°; C4-C5-C6-O7 -61°; C5-C6-O7-H20 -63°; N1 on C2 axial; C6 on C5 equatorial,0.00
2,H10-N1-C2-C3 -60°; C4-C5-C6-O7 62°; C5-C6-O7-H20 179°; N1 on C2 axial; C6 on C5 equatorial,3.01
3,H10-N1-C2-C3 -60°; C4-C5-C6-O7 -63°; C5-C6-O7-H20 68°; N1 on C2 axial; C6 on C5 equatorial,3.23
4,H10-N1-C2-C3 -64°; C4-C5-C6-O7 63°; C5-C6-O7-H20 -74°; N1 on C2 axial; C6 on C5 equatorial,4.30
5,H10-N1-C2-C3 -61°; C4-C5-C6-O7 64°; C5-C6-O7-H20 179°; N1 on C2 equatorial; C6 on C5 axial,9.76

**N[C@H]1CC[C@H](CO)CC1**

conformer,shape,energy above the lowest (kJ/mol)
1,H10-N1-C2-C3 177°; C4-C5-C6-O7 61°; C5-C6-O7-H20 178°; N1 on C2 equatorial; C6 on C5 equatorial,0.00
2,H10-N1-C2-C3 178°; C4-C5-C6-O7 60°; C5-C6-O7-H20 63°; N1 on C2 equatorial; C6 on C5 equatorial,0.07
3,H10-N1-C2-C3 180°; C4-C5-C6-O7 -64°; C5-C6-O7-H20 71°; N1 on C2 equatorial; C6 on C5 equatorial,1.55
4,H10-N1-C2-C3 -174°; C4-C5-C6-O7 62°; C5-C6-O7-H20 60°,23.42
5,H10-N1-C2-C3 -174°; C4-C5-C6-O7 66°; C5-C6-O7-H20 -180°,24.10